Calculated bond dissociation enthalpies (gas phase, 298.15 K, some bonds left out, machine-learned potential, ±0.5 kcal/mol)

CC(F)CN

bond: radicals formed | bond dissociation enthalpy (kcal/mol)
C-C: C[CH]F + [CH2]N | 84.7
C-N: [CH2]C(C)F + [NH2] (amino radical) | 87.5
C-H: CC(F)[CH]N + [H] (hydrogen atom) | 91.7
C-C: [CH3] (methyl radical) + NC[CH]F | 92.8
C-H: C[C](F)CN + [H] (hydrogen atom) | 98.9
N-H: CC(F)C[NH] + [H] (hydrogen atom) | 100.5
C-H: [CH2]C(F)CN + [H] (hydrogen atom) | 103.0
C-F: C[CH]CN + [F] (fluorine atom) | 116.2

N#CC(CN)CCl

C-C: N#C[CH]CCl + [CH2]N | 77.2
C-C: N#C[CH]CN + [CH2]Cl | 80.3
C-Cl: [CH2]C(C#N)CN + [Cl] (chlorine atom) | 84.9
C-N: [CH2]C(C#N)CCl + [NH2] (amino radical) | 88.7
C-H: N#C[C](CN)CCl + [H] (hydrogen atom) | 92.1
C-H: N#CC([CH]N)CCl + [H] (hydrogen atom) | 92.9
C-H: N#CC([CH]Cl)CN + [H] (hydrogen atom) | 98.7
N-H: N#CC(C[NH])CCl + [H] (hydrogen atom) | 101.0
C-C: [C]#N + NC[CH]CCl | 117.8

O=C(C=CO)C[N+](=O)[O-]

C-N: [CH2]C(=O)C=CO + O=[N+][O-] | 50.8
C-C: O=[C]C=CO + [CH2][N+](=O)[O-] | 84.1
O-H: [O]C=CC(=O)C[N+](=O)[O-] + [H] (hydrogen atom) | 95.5
C-H: O=C([CH][N+](=O)[O-])C=CO + [H] (hydrogen atom) | 96.2
C-C: O=[C]C[N+](=O)[O-] + [CH]=CO | 109.2
C-H: O=C([C]=CO)C[N+](=O)[O-] + [H] (hydrogen atom) | 117.5
C-O: [CH]=CC(=O)C[N+](=O)[O-] + [OH] (hydroxyl radical) | 119.7

Fc1ccc(F)cc1

C-H: Fc1[c]cc(F)cc1 + [H] (hydrogen atom) | 115.5
C-F: [F] (fluorine atom) + Fc1cc[c]cc1 | 126.3

CC(=O)Oc1ncsn1

C-O: C[C]=O (acetyl radical) + [O]c1ncsn1 | 78.0
C-C: [CH3] (methyl radical) + O=[C]Oc1ncsn1 | 94.5
C-H: [CH2]C(=O)Oc1ncsn1 + [H] (hydrogen atom) | 98.8
C-O: CC([O])=O + [c]1ncsn1 | 102.0
C-H: CC(=O)Oc1n[c]sn1 + [H] (hydrogen atom) | 113.2

Cc1ccc(O)nn1

C-H: [CH2]c1ccc(O)nn1 + [H] (hydrogen atom) | 91.6
O-H: Cc1ccc([O])nn1 + [H] (hydrogen atom) | 98.4
C-C: [CH3] (methyl radical) + Oc1cc[c]nn1 | 102.3
C-H: Cc1[c]cc(O)nn1 + [H] (hydrogen atom) | 111.3
C-H: Cc1c[c]c(O)nn1 + [H] (hydrogen atom) | 112.7
C-O: Cc1cc[c]nn1 + [OH] (hydroxyl radical) | 115.3

C=CCSCC#N

C-S: [CH2]C=C (allyl radical) + N#CC[S] | 63.6
C-S: C=CC[S] + [CH2]C#N | 67.2
C-H: C=C[CH]SCC#N + [H] (hydrogen atom) | 84.9
C-H: C=CCS[CH]C#N + [H] (hydrogen atom) | 85.9
C-C: [CH]=C (vinyl radical) + [CH2]SCC#N | 96.6
C-H: C=[C]CSCC#N + [H] (hydrogen atom) | 109.5
C-H: [CH]=CCSCC#N + [H] (hydrogen atom) | 111.9
C-C: [CH2]SCC=C + [C]#N | 112.4